Bond lengths and angles (computed, gas phase, atoms numbered as in the SMILES, hydrogens last)

C/C(Cl)=C/c1ccc(C)cc1

bond	length (Å)
C1-C2	1.493
C2-Cl3	1.739
C2=C4	1.338
C4-C5	1.467
C5:C6	1.399
C6:C7	1.387
C7:C8	1.395
C8-C9	1.502
C8:C10	1.393
C10:C11	1.388
C11:C5	1.398

angle	value (degrees)
C1-C2-Cl3	112.8
C1-C2-C4	124.3
Cl3-C2-C4	122.8
C2-C4-C5	131.1
C4-C5-C6	124.4
C4-C5-C11	117.7
C6-C5-C11	117.8
C5-C6-C7	120.6
C6-C7-C8	121.5
C7-C8-C9	120.7
C7-C8-C10	117.9
C9-C8-C10	121.4
C8-C10-C11	120.9
C10-C11-C5	121.3

COc1cnccc1SC

bond	length (Å)
C1-O2	1.418
O2-C3	1.355
C3:C4	1.394
C4:N5	1.337
N5:C6	1.330
C6:C7	1.391
C7:C8	1.389
C8-S9	1.761
S9-C10	1.806
C8:C3	1.404

angle	value (degrees)
C1-O2-C3	116.9
O2-C3-C4	124.0
O2-C3-C8	117.5
C4-C3-C8	118.5
C3-C4-N5	123.7
C4-N5-C6	117.5
N5-C6-C7	123.1
C6-C7-C8	119.8
C7-C8-S9	119.5
C7-C8-C3	117.4
S9-C8-C3	123.0
C8-S9-C10	101.8

N#CC[C@H](CO)[C@H]1CO1

bond	length (Å)
N1#C2	1.156
C2-C3	1.462
C3-C4	1.532
C4-C5	1.530
C5-O6	1.412
C4-C7	1.510
C7-C8	1.461
C8-O9	1.434
O9-C7	1.440

angle	value (degrees)
N1-C2-C3	178.4
C2-C3-C4	112.1
C3-C4-C5	109.6
C3-C4-C7	114.0
C5-C4-C7	109.2
C4-C5-O6	112.5
C4-C7-C8	125.4
C4-C7-O9	115.9
C8-C7-O9	59.3
C7-C8-O9	59.6
C8-O9-C7	61.1

N#CC[C@H](CO)[C@@H]1CO1

bond	length (Å)
N1#C2	1.156
C2-C3	1.463
C3-C4	1.532
C4-C5	1.525
C5-O6	1.409
C4-C7	1.505
C7-C8	1.458
C8-O9	1.436
O9-C7	1.435

angle	value (degrees)
N1-C2-C3	177.9
C2-C3-C4	111.7
C3-C4-C5	110.1
C3-C4-C7	110.1
C5-C4-C7	110.5
C4-C5-O6	112.3
C4-C7-C8	122.2
C4-C7-O9	115.7
C8-C7-O9	59.5
C7-C8-O9	59.4
C8-O9-C7	61.1